# Calculated reaction energies (isolated molecules, 298.15 K, machine-learned potential, ±0.6 kcal/mol)

reaction	reaction enthalpy (kcal/mol)	ΔG (kcal/mol)
C=CCC1CN1 + Br = CC(Br)CC1CN1	-20.6	-9.7
C=CCC1CN1 + [H][H] = CCCC1CN1	-30.2	-21.5
O=CNC(=S)NCCO + O = NC(=S)NCCO + O=CO	3.3	2.0
O=CNC(=S)NCCO + C = CCO + CNC(=S)NC=O	4.3	2.0
COOCC(=O)CO + ClCl = O=C(CO)COOCCl + Cl	-30.6	-29.6
COOCC(=O)CO = COOCC(=O)C=O + [H][H]	25.0	16.4